**Enthalpies of homolysis of O=C(O)CCC(=O)CO (calculated, gas phase, 298.15 K, ±0.5 kcal/mol)**

bond: radicals formed | enthalpy of homolysis (kcal/mol)
C-H: O=C(O)CCC(=O)[CH]O + hydrogen atom ([H]) | 81.4
C-C: [CH2]C(=O)O + [CH2]C(=O)CO | 81.9
C-C: O=[C]CCC(=O)O + [CH2]O | 84.0
C-C: [CH2]CC(=O)O + O=[C]CO | 88.1
C-O: [CH2]C(=O)CCC(=O)O + hydroxyl radical ([OH]) | 90.4
C-H: O=C(O)C[CH]C(=O)CO + hydrogen atom ([H]) | 93.7
C-C: O=[C]O + [CH2]CC(=O)CO | 94.4
C-H: O=C(O)[CH]CC(=O)CO + hydrogen atom ([H]) | 96.3
O-H: [O]CC(=O)CCC(=O)O + hydrogen atom ([H]) | 107.6
C-O: O=[C]CCC(=O)CO + hydroxyl radical ([OH]) | 110.5
O-H: [O]C(=O)CCC(=O)CO + hydrogen atom ([H]) | 111.1